Computed tautomeric equilibria (isolated molecules, 298.15 K, ±1.4 to 3 kJ/mol):

{"tautomer_a": "NN1CCC([N+](=O)[O-])C1", "tautomer_b": "NN1CCC(=[N+]([O-])O)C1", "delta_h_a_to_b_kj_per_mol": 44.3, "delta_g_a_to_b_kj_per_mol": 43.9, "b_at_equilibrium": "<1"}
{"tautomer_a": "C=CC(O)C(=O)OCC#N", "tautomer_b": "C=CC(=O)C(O)OCC#N", "delta_h_a_to_b_kj_per_mol": 36.3, "delta_g_a_to_b_kj_per_mol": 37.9, "b_at_equilibrium": "<1"}
{"tautomer_a": "C=CC(O)C(=O)OCC#N", "tautomer_b": "C=CC(O)=C(O)OCC#N", "delta_h_a_to_b_kj_per_mol": 82.5, "delta_g_a_to_b_kj_per_mol": 81.7, "b_at_equilibrium": "<1"}
{"tautomer_a": "Nc1ccc(CC(CC(=O)O)C(=O)O)cc1", "tautomer_b": "Nc1ccc(CC(C=C(O)O)=C(O)O)cc1", "delta_h_a_to_b_kj_per_mol": 181.5, "delta_g_a_to_b_kj_per_mol": 181.7, "b_at_equilibrium": "<1"}
{"tautomer_a": "Nc1ccc(CC(CC(=O)O)C(=O)O)cc1", "tautomer_b": "Nc1ccc(CC(C=C(O)O)C(=O)O)cc1", "delta_h_a_to_b_kj_per_mol": 92.3, "delta_g_a_to_b_kj_per_mol": 95.4, "b_at_equilibrium": "<1"}
{"tautomer_a": "Nc1ccc(CC(CC(=O)O)C(=O)O)cc1", "tautomer_b": "Nc1ccc(CC(CC(=O)O)=C(O)O)cc1", "delta_h_a_to_b_kj_per_mol": 90.1, "delta_g_a_to_b_kj_per_mol": 93.1, "b_at_equilibrium": "<1"}
{"tautomer_a": "CSC1CC(=O)N(Cl)C1", "tautomer_b": "CSC1C=C(O)N(Cl)C1", "delta_h_a_to_b_kj_per_mol": 83.3, "delta_g_a_to_b_kj_per_mol": 83.6, "b_at_equilibrium": "<1"}
{"tautomer_a": "CC1C=C1c1ccc(N)cc1", "tautomer_b": "CC1=C(c2ccc(N)cc2)C1", "delta_h_a_to_b_kj_per_mol": -10.6, "delta_g_a_to_b_kj_per_mol": -12.1, "b_at_equilibrium": ">99"}
{"tautomer_a": "CC1C=C1c1ccc(N)cc1", "tautomer_b": "CC1CC1=C1C=CC(=N)C=C1", "delta_h_a_to_b_kj_per_mol": 18.3, "delta_g_a_to_b_kj_per_mol": 20.3, "b_at_equilibrium": "<1"}
{"tautomer_a": "O=C(C=CCS)CC(F)(F)F", "tautomer_b": "OC(C=CCS)=CC(F)(F)F", "delta_h_a_to_b_kj_per_mol": 28.2, "delta_g_a_to_b_kj_per_mol": 29.1, "b_at_equilibrium": "<1"}
{"tautomer_a": "CC(C)c1ccccc1C(N)=O", "tautomer_b": "CC(C)c1ccccc1C(=N)O", "delta_h_a_to_b_kj_per_mol": 49.3, "delta_g_a_to_b_kj_per_mol": 50.2, "b_at_equilibrium": "<1"}
{"tautomer_a": "CCC(=O)C=CCSC", "tautomer_b": "CC=C(O)C=CCSC", "delta_h_a_to_b_kj_per_mol": 37.6, "delta_g_a_to_b_kj_per_mol": 36.2, "b_at_equilibrium": "<1"}
{"tautomer_a": "CC(=O)Oc1cc(Br)cc(-c2ccccc2)c1", "tautomer_b": "C=C(O)Oc1cc(Br)cc(-c2ccccc2)c1", "delta_h_a_to_b_kj_per_mol": 103.0, "delta_g_a_to_b_kj_per_mol": 105.2, "b_at_equilibrium": "<1"}
{"tautomer_a": "O=C=CC1CCC1", "tautomer_b": "OC#CC1CCC1", "delta_h_a_to_b_kj_per_mol": 127.8, "delta_g_a_to_b_kj_per_mol": 123.0, "b_at_equilibrium": "<1"}
{"tautomer_a": "O=C(O)C1CCC(C(=O)O)CC1", "tautomer_b": "O=C(O)C1CCC(=C(O)O)CC1", "delta_h_a_to_b_kj_per_mol": 107.4, "delta_g_a_to_b_kj_per_mol": 105.2, "b_at_equilibrium": "<1"}
{"tautomer_a": "O=C(O)C1CCC(C(=O)O)CC1", "tautomer_b": "OC(O)=C1CCC(=C(O)O)CC1", "delta_h_a_to_b_kj_per_mol": 214.0, "delta_g_a_to_b_kj_per_mol": 209.3, "b_at_equilibrium": "<1"}
{"tautomer_a": "CC(C)(C)C(COC(F)(F)F)=NO", "tautomer_b": "CC(C)(C)C(COC(F)(F)F)N=O", "delta_h_a_to_b_kj_per_mol": 62.5, "delta_g_a_to_b_kj_per_mol": 60.3, "b_at_equilibrium": "<1"}